Calculated conformers of ON[C@@H]1CC[C@@H](OCCOC(F)(F)F)[C@@H]2CCN[C@@H]21 (gas phase, atoms numbered as in the SMILES, hydrogens last, from a machine-learned potential, ±0.1 kcal/mol)

| conformer | shape | relative energy (kcal/mol) |
| --- | --- | --- |
| 1 | H20-O1-N2-C3 127°; O1-N2-C3-C4 173°; C5-C6-O7-C8 55°; C6-O7-C8-C9 175°; O7-C8-C9-O10 175°; N2 on C3 equatorial; O7 on C6 equatorial; C16 on C15 equatorial; N18 on C19 axial | 0.00 |
| 2 | H20-O1-N2-C3 -66°; O1-N2-C3-C4 -158°; C5-C6-O7-C8 -85°; C6-O7-C8-C9 -77°; O7-C8-C9-O10 -63°; hydrogen bond O1-H···N18 1.91 Å | 1.38 |
| 3 | H20-O1-N2-C3 131°; O1-N2-C3-C4 -76°; C5-C6-O7-C8 -89°; C6-O7-C8-C9 -89°; O7-C8-C9-O10 174°; hydrogen bond N2-H···N18 2.26 Å | 1.65 |
| 4 | H20-O1-N2-C3 128°; O1-N2-C3-C4 -76°; C5-C6-O7-C8 -87°; C6-O7-C8-C9 -80°; O7-C8-C9-O10 -60°; N2 on C3 equatorial; O7 on C6 equatorial; C16 on C15 equatorial; N18 on C19 axial | 1.79 |
| 5 | H20-O1-N2-C3 127°; O1-N2-C3-C4 -172°; C5-C6-O7-C8 55°; C6-O7-C8-C9 161°; O7-C8-C9-O10 -72°; N2 on C3 equatorial; O7 on C6 equatorial; C16 on C15 equatorial; N18 on C19 axial | 2.00 |